Calculated positions (Å) and forces (eV/Å, ±0.009), distorted molecules. Atoms in the order of the SMILES, hydrogens last

# Br/C=C\OCC1CC1

Energy above the relaxed shape: 0.293 eV

atom	x (Å)	y (Å)	z (Å)	Fx (eV/Å)	Fy (eV/Å)	Fz (eV/Å)
Br1	1.961	3.370	-1.342	-0.117	0.365	-0.190
C2	2.379	1.800	-0.465	0.786	-0.952	0.562
C3	1.521	1.108	0.287	-1.548	1.789	-0.909
O4	0.231	1.566	0.466	0.380	-0.838	0.380
C5	-0.703	0.552	0.896	0.419	-0.698	-0.664
C6	-1.153	-0.321	-0.280	1.567	-1.396	1.910
C7	-0.312	-1.601	-0.585	-2.542	1.258	-0.736
C8	-1.752	-1.664	0.042	2.762	0.583	-0.114
H9	3.411	1.451	-0.536	-0.419	0.257	-0.109
H10	1.768	0.193	0.737	0.401	-1.016	0.607
H11	-0.253	-0.092	1.691	-0.218	0.439	-0.495
H12	-1.555	1.069	1.317	-0.025	0.274	0.080
H13	-1.545	0.205	-1.096	-0.474	0.622	-1.028
H14	-0.231	-1.862	-1.643	0.046	0.050	0.525
H15	0.538	-1.792	0.019	0.391	-0.204	0.498
H16	-1.740	-2.011	1.052	-0.300	0.057	0.481
H17	-2.513	-2.008	-0.577	-1.106	-0.590	-0.793

Bond to hydrogen, length, relaxed length, force on H away from its neighbour:
C2–H9 1.092 1.076 -0.471
C3–H10 1.049 1.084 1.241
C5–H11 1.118 1.096 -0.693
C5–H12 1.082 1.087 0.182
C6–H13 1.047 1.081 1.291
C7–H14 1.093 1.079 -0.517
C7–H15 1.060 1.080 0.634
C8–H16 1.068 1.081 0.433
C8–H17 1.040 1.078 1.477

# CC(=O)N/C=C/CC(=O)O

Energy above the relaxed shape: 2.747 eV

atom	x (Å)	y (Å)	z (Å)	Fx (eV/Å)	Fy (eV/Å)	Fz (eV/Å)
C1	1.896	1.475	-3.036	0.004	0.085	0.558
C2	0.972	0.470	-2.398	-0.761	-1.583	-5.106
O3	0.361	-0.359	-3.043	-0.482	-0.961	-3.065
N4	0.731	0.328	-1.175	7.807	10.595	8.103
C5	0.098	-0.331	-0.285	-3.760	-4.467	0.834
C6	0.008	-0.296	1.044	0.398	0.474	0.037
C7	-0.852	-1.248	1.807	-0.037	-0.035	-0.101
C8	-1.815	-0.545	2.730	0.011	-0.001	-0.003
O9	-1.805	0.624	3.006	-0.006	0.011	0.007
O10	-2.708	-1.411	3.253	0.005	0.009	-0.001
H11	1.418	1.865	-3.930	-0.069	-0.081	0.049
H12	2.808	0.963	-3.337	-0.038	-0.027	0.040
H13	2.155	2.297	-2.371	0.022	0.015	-0.004
H14	1.410	1.251	-0.551	-2.324	-3.179	-2.035
H15	-0.438	-1.043	-0.895	-0.838	-0.927	0.700
H16	0.552	0.448	1.614	0.038	0.048	-0.022
H17	-1.421	-1.894	1.139	0.019	0.018	0.019
H18	-0.256	-1.913	2.439	0.004	0.013	-0.004
H19	-3.270	-0.895	3.845	0.009	-0.006	-0.008

Bond to hydrogen, length, relaxed length, force on H away from its neighbour:
C1–H11 1.086 1.086 -0.039
C1–H12 1.088 1.088 -0.030
C1–H13 1.089 1.089 0.014
N4–H14 1.305 1.003 -4.432
C5–H15 1.080 1.080 0.632
C6–H16 1.084 1.084 0.040
C7–H17 1.090 1.090 -0.032
C7–H18 1.094 1.094 -0.008
O10–H19 0.966 0.966 -0.013

# C/N=N/Cc1ccc(C)cc1

Energy above the relaxed shape: 9.150 eV

atom	x (Å)	y (Å)	z (Å)	Fx (eV/Å)	Fy (eV/Å)	Fz (eV/Å)
C1	-1.066	0.342	-4.253	-1.446	5.283	6.763
N2	-0.020	-0.080	-3.178	0.040	1.613	-5.189
N3	-0.612	-0.710	-2.374	0.806	-4.051	4.173
C4	0.448	-1.465	-1.455	-8.054	-1.016	4.002
C5	0.388	-0.903	-0.059	-1.453	1.626	4.017
C6	-0.568	-1.118	1.070	3.504	-4.837	-12.483
C7	-0.523	-0.415	2.101	-9.524	-6.867	7.210
C8	0.107	0.583	2.334	10.859	12.703	3.000
C9	0.146	1.286	3.739	-0.072	7.381	-10.097
C10	1.255	1.032	1.307	-4.819	-1.316	5.740
C11	1.232	0.109	0.377	4.021	3.412	-8.433
H12	-2.180	0.028	-3.791	2.786	1.486	-0.843
H13	-0.796	1.574	-4.267	-1.412	-3.470	-0.761
H14	-1.086	-0.191	-5.083	1.209	-2.033	-4.030
H15	0.060	-2.533	-1.295	0.261	1.360	-0.946
H16	1.393	-1.509	-1.629	5.806	0.276	-2.600
H17	-1.049	-1.927	0.649	-2.469	-1.810	1.103
H18	-1.286	-0.830	2.928	1.516	1.196	-1.329
H19	-0.419	2.273	3.652	0.042	-1.671	0.808
H20	1.104	1.603	3.936	2.529	0.886	-0.087
H21	0.029	0.672	4.388	-2.993	-7.049	8.071
H22	1.895	1.882	1.511	-0.139	-0.276	-0.374
H23	1.877	0.833	-0.674	-0.999	-2.822	2.284

Bond to hydrogen, length, relaxed length, force on H away from its neighbour:
C1–H12 1.246 1.089 -3.177
C1–H13 1.261 1.089 -3.683
C1–H14 0.987 1.089 4.464
C4–H15 1.148 1.091 -1.486
C4–H16 0.962 1.091 6.162
C6–H17 1.031 1.083 2.122
C7–H18 1.199 1.083 -2.295
C9–H19 1.141 1.092 -1.528
C9–H20 1.028 1.089 2.613
C9–H21 0.901 1.088 11.005
C10–H22 1.083 1.082 -0.369
C11–H23 1.430 1.082 -3.558

# C#CC(=O)CC(=O)N(C)C

Energy above the relaxed shape: 3.349 eV

atom	x (Å)	y (Å)	z (Å)	Fx (eV/Å)	Fy (eV/Å)	Fz (eV/Å)
C1	-3.258	2.381	-1.167	-16.194	18.429	-10.661
C2	-2.628	1.644	-0.749	15.587	-18.264	10.636
C3	-1.635	0.624	-0.094	-2.376	-0.295	-1.940
O4	-1.861	-0.578	-0.006	-0.127	1.911	-0.011
C5	-0.358	1.229	0.289	1.136	1.313	-0.812
C6	0.487	0.276	1.034	1.447	-3.638	-7.620
O7	0.673	0.364	2.142	0.883	1.343	9.277
N8	1.177	-0.775	0.326	-1.866	3.748	0.635
C9	1.944	-1.733	1.086	-0.644	-2.391	-3.331
C10	0.847	-0.956	-1.039	1.812	-7.939	1.615
H11	-3.993	3.150	-1.632	1.987	-1.967	1.219
H12	-0.528	2.054	0.980	-0.117	0.097	-0.131
H13	0.216	1.654	-0.590	-0.965	-0.429	0.738
H14	2.851	-1.969	0.421	-0.994	0.195	1.383
H15	1.321	-2.707	1.166	1.068	1.298	0.088
H16	2.170	-1.367	2.041	0.430	0.548	1.089
H17	0.207	-1.932	-1.149	0.356	1.869	0.035
H18	0.521	-0.242	-1.621	-2.072	4.059	-2.013
H19	1.734	-1.318	-1.549	0.647	0.114	-0.194

Bond to hydrogen, length, relaxed length, force on H away from its neighbour:
C1–H11 1.161 1.063 -3.049
C5–H12 1.089 1.089 0.009
C5–H13 1.133 1.092 -1.223
C9–H14 1.149 1.088 -1.625
C9–H15 1.159 1.093 -1.659
C9–H16 1.047 1.084 1.277
C10–H17 1.172 1.091 -1.754
C10–H18 0.977 1.085 4.856
C10–H19 1.085 1.089 0.582

# N[C@H]1CC[C@@H](B(O)O)CC1

Energy above the relaxed shape: 1.608 eV

atom	x (Å)	y (Å)	z (Å)	Fx (eV/Å)	Fy (eV/Å)	Fz (eV/Å)
N1	-2.702	0.916	-0.258	0.568	0.010	0.391
C2	-1.619	-0.081	-0.007	-3.783	-1.491	-6.965
C3	-0.730	-0.072	-1.290	1.119	1.617	0.758
C4	0.509	-0.923	-1.113	-3.300	-4.459	0.938
C5	1.262	-0.711	0.150	-1.328	-0.311	2.032
B6	2.108	0.572	0.158	0.522	2.102	-0.736
O7	2.611	1.225	-0.988	-0.067	-0.249	2.224
O8	2.329	1.203	1.335	1.832	2.518	0.182
C9	0.256	-0.823	1.412	0.884	2.763	-1.826
C10	-0.908	0.159	1.125	2.407	2.944	7.747
H11	-3.331	0.943	0.532	-0.067	-0.035	0.063
H12	-3.255	0.680	-1.074	0.188	-0.141	0.126
H13	-2.075	-1.089	-0.049	0.204	-0.011	0.543
H14	-0.303	0.950	-1.333	-0.729	0.043	-0.373
H15	-1.279	-0.298	-2.213	0.098	0.056	0.391
H16	0.057	-2.055	-1.082	1.060	2.105	0.088
H17	1.129	-1.019	-1.936	1.223	0.424	-1.918
H18	1.957	-1.508	0.282	0.748	-0.868	-0.051
H19	2.336	0.783	-1.760	-0.347	-0.659	-1.421
H20	2.885	2.070	1.226	-1.621	-2.604	0.158
H21	-0.171	-1.768	1.510	-0.424	-1.887	-0.137
H22	0.757	-0.581	2.346	0.056	0.175	-0.125
H23	-1.583	0.178	2.086	0.781	-0.369	-1.614
H24	-0.574	1.269	1.177	-0.021	-1.673	-0.473

Bond to hydrogen, length, relaxed length, force on H away from its neighbour:
N1–H11 1.010 1.011 0.090
N1–H12 1.014 1.013 -0.171
C2–H13 1.107 1.101 -0.095
C3–H14 1.108 1.094 -0.227
C3–H15 1.097 1.094 -0.389
C4–H16 1.219 1.094 -2.345
C4–H17 1.035 1.094 2.219
C5–H18 1.066 1.098 1.131
O7–H19 0.931 0.958 1.593
O8–H20 1.036 0.960 -3.067
C9–H21 1.042 1.093 1.873
C9–H22 1.087 1.090 -0.043
C10–H23 1.175 1.093 -1.775
C10–H24 1.160 1.093 -1.628

# C=C/C=C(/C(C)=O)C(=O)c1ccc(N)cc1

Energy above the relaxed shape: 6.946 eV

atom	x (Å)	y (Å)	z (Å)	Fx (eV/Å)	Fy (eV/Å)	Fz (eV/Å)
C1	-0.745	-2.926	-2.427	2.370	-0.039	-7.656
C2	-0.184	-2.053	-1.676	-4.155	-2.513	8.548
C3	0.883	-1.369	-1.928	7.770	7.833	-1.058
C4	1.625	-0.384	-1.017	-5.427	-4.268	-2.301
C5	2.575	0.435	-1.677	2.760	2.314	8.186
C6	3.431	1.364	-0.546	0.273	-2.673	-3.347
O7	3.038	0.375	-2.719	1.310	-0.683	-6.823
C8	1.224	-0.322	0.474	6.264	-3.469	-0.965
O9	2.159	-0.875	1.207	-3.556	2.125	-1.587
C10	-0.043	0.090	0.852	-0.334	1.196	2.589
C11	-0.324	0.048	2.233	3.721	-1.502	-1.335
C12	-1.390	0.552	2.751	-6.439	1.805	-0.917
C13	-2.501	1.026	1.934	2.987	1.299	-5.582
N14	-3.601	1.665	2.354	1.155	-2.123	1.804
C15	-2.218	1.131	0.389	12.019	-6.726	12.494
C16	-0.873	0.791	0.021	-3.917	-0.869	-1.741
H17	-0.235	-2.867	-3.615	-1.743	-0.569	3.242
H18	-1.513	-3.568	-2.312	-2.305	-1.789	0.776
H19	-0.495	-2.130	-0.492	0.468	0.504	-2.813
H20	1.183	-1.303	-3.047	-0.028	-0.154	2.002
H21	4.155	1.959	-1.141	-0.678	-0.169	0.871
H22	2.647	1.782	-0.061	-1.865	2.517	1.664
H23	3.839	0.655	0.169	0.478	-0.033	-0.257
H24	0.428	-0.341	2.901	0.191	-0.279	-0.145
H25	-1.699	0.424	3.718	0.071	-0.105	2.735
H26	-4.165	2.248	1.850	-1.143	1.272	-1.875
H27	-3.654	1.795	3.317	-0.381	0.215	1.673
H28	-2.842	1.504	-0.083	-10.045	6.084	-8.339
H29	-0.679	0.662	-1.046	0.179	0.800	0.158

Bond to hydrogen, length, relaxed length, force on H away from its neighbour:
C1–H17 1.294 1.082 -3.689
C1–H18 1.008 1.081 2.985
C2–H19 1.227 1.083 -2.866
C3–H20 1.160 1.086 -1.947
C6–H21 1.110 1.085 -1.000
C6–H22 1.012 1.091 3.281
C6–H23 1.086 1.089 0.032
C11–H24 1.078 1.080 0.144
C12–H25 1.023 1.083 2.576
N14–H26 0.955 1.004 2.441
N14–H27 0.973 1.006 1.705
C15–H28 0.867 1.082 14.391
C16–H29 1.092 1.081 -0.217